Calculated heats of reaction (gas phase, 298.15 K, machine-learned potential, ±0.02 eV)

reaction,type,heat of reaction (eV),ΔG (eV)
C=CCC(C)(C)F + O → CC(C)(F)CCCO,addition of water to the C=C bond,-0.371,0.156
C=CCC(C)(C)N + C → C=C + CCC(C)(C)N,exchange of groups with methane,0.260,0.219
C=CCC(C)(C)N(C)C + [H][H] → CCCC(C)(C)N(C)C,hydrogenation of the C=C bond,-1.283,-0.905
C=CCC(C)(C)OC + ClCl → C=CC(Cl)C(C)(C)OC + Cl,chlorination of a saturated carbon,-1.239,-1.194
C=CCC(C)(C)SC + Cl → CSC(C)(C)CC(C)Cl,addition of hydrogen chloride to the C=C bond,-0.701,-0.214
C=CCC(C)(C)[N+](=O)[O-] + ClCl → C=CC(Cl)C(C)(C)[N+](=O)[O-] + Cl,chlorination of a saturated carbon,-1.206,-1.165